# Conformers, calculated (isolated molecules, atoms numbered as in the SMILES, hydrogens last, from a machine-learned potential, ±0.1 kcal/mol)

## CC(=O)N[C@@H]1CC[C@H]1[C@H]1CO1

conformer: shape | relative energy (kcal/mol)
1: C1-C2-N4-C5 177°; C2-N4-C5-C6 176°; C7-C8-C9-C10 -32° | 0.00
2: C1-C2-N4-C5 -178°; C2-N4-C5-C6 54°; C7-C8-C9-C10 -26° | 0.05
3: C1-C2-N4-C5 -176°; C2-N4-C5-C6 -170°; C7-C8-C9-C10 -157° | 0.58
4: C1-C2-N4-C5 -176°; C2-N4-C5-C6 -66°; C7-C8-C9-C10 92° | 1.45
5: C1-C2-N4-C5 175°; C2-N4-C5-C6 172°; C7-C8-C9-C10 -40° | 1.61

## Cc1cc2c(c(OC(F)(F)F)c1)CCC2

1: C5-C6-O7-C8 98°; C6-O7-C8-F9 65° | 0.00
2: C5-C6-O7-C8 101°; C6-O7-C8-F9 -177° | 0.13
3: C5-C6-O7-C8 99°; C6-O7-C8-F9 65° | 0.18
4: C5-C6-O7-C8 137°; C6-O7-C8-F9 76° | 0.88

## COc1cccc(NO)c1

1: C1-O2-C3-C4 -2°; C6-C7-N8-O9 -160°; C7-N8-O9-H18 -121° | 0.00
2: C1-O2-C3-C4 -180°; C6-C7-N8-O9 155°; C7-N8-O9-H18 124° | 0.01
3: C1-O2-C3-C4 0°; C6-C7-N8-O9 29°; C7-N8-O9-H18 -122° | 0.22
4: C1-O2-C3-C4 -180°; C6-C7-N8-O9 24°; C7-N8-O9-H18 -121° | 0.34

19
COc1cccc(NO)c1 conformer 1, 0.00 kcal/mol
C -0.4702 2.8025 1.4896
O -0.2160 1.4188 1.6273
C -0.1079 0.6968 0.4801
C -0.2624 1.2279 -0.7949
C -0.1320 0.3754 -1.8933
C 0.1465 -0.9678 -1.7332
C 0.3018 -1.4835 -0.4406
N 0.6691 -2.8435 -0.3202
O 0.3509 -3.3724 0.9596
C 0.1734 -0.6599 0.6626
H -1.4222 2.9825 0.9874
H 0.3299 3.2961 0.9356
H -0.5121 3.2005 2.4978
H -0.4814 2.2719 -0.9503
H -0.2512 0.7788 -2.8890
H 0.2579 -1.6158 -2.5921
H 0.1448 -3.4034 -0.9799
H 1.2057 -3.6564 1.2908
H 0.2754 -1.0485 1.6628

19
COc1cccc(NO)c1 conformer 2, 0.01 kcal/mol
C -1.8889 -1.9523 1.0557
O -0.5328 -2.1747 0.7239
C 0.1744 -1.1100 0.2603
C 1.5059 -1.3642 -0.0676
C 2.2892 -0.3319 -0.5568
C 1.7690 0.9470 -0.7230
C 0.4419 1.1874 -0.3829
N -0.0398 2.5151 -0.4709
O -1.4505 2.5582 -0.6576
C -0.3662 0.1639 0.1084
H -2.4589 -1.6185 0.1871
H -1.9842 -1.2164 1.8560
H -2.2729 -2.9082 1.3957
H 1.8952 -2.3629 0.0596
H 3.3198 -0.5241 -0.8196
H 2.3874 1.7491 -1.1031
H 0.3518 2.9687 -1.2864
H -1.7453 3.0958 0.0804
H -1.3951 0.3781 0.3409

19
COc1cccc(NO)c1 conformer 3, 0.22 kcal/mol
C -2.9093 1.1549 -1.1050
O -2.3002 0.3104 -0.1484
C -0.9442 0.2114 -0.1900
C -0.1350 0.8830 -1.1037
C 1.2436 0.6951 -1.0367
C 1.8238 -0.1395 -0.0938
C 0.9977 -0.8037 0.8117
N 1.5091 -1.7386 1.7408
O 2.8561 -1.4510 2.0963
C -0.3792 -0.6262 0.7675
H -2.6953 0.8198 -2.1212
H -2.5785 2.1880 -0.9872
H -3.9765 1.0927 -0.9206
H -0.5523 1.5388 -1.8504
H 1.8772 1.2174 -1.7398
H 2.8926 -0.2672 -0.0434
H 0.9868 -1.6903 2.6060
H 3.3158 -2.2581 1.8552
H -1.0323 -1.1368 1.4629

19
COc1cccc(NO)c1 conformer 4, 0.34 kcal/mol
C -1.3557 1.8319 -2.0779
O -0.0289 1.8852 -1.5954
C 0.3330 0.9501 -0.6772
C 1.6491 1.0339 -0.2128
C 2.0932 0.1180 0.7213
C 1.2591 -0.8895 1.2089
C -0.0415 -0.9600 0.7392
N -0.9298 -1.9960 1.1166
O -0.5634 -2.5848 2.3570
C -0.5160 -0.0401 -0.2044
H -2.0755 1.9781 -1.2703
H -1.5582 0.8819 -2.5761
H -1.4473 2.6413 -2.7940
H 2.2885 1.8153 -0.5953
H 3.1083 0.1846 1.0869
H 1.6065 -1.5951 1.9452
H -1.8576 -1.6209 1.2644
H -0.4314 -3.5065 2.1235
H -1.5324 -0.1275 -0.5598

## CC(=O)[C@@H](O)c1cccc(C(F)F)c1N

1: C1-C2-C4-O5 -168°; C2-C4-O5-H20 -21°; C2-C4-C6-C7 113°; C9-C10-C11-F12 2°; C10-C14-N15-H25 155°; hydrogen bond O5-H···O3 2.00 Å; hydrogen bond N15-H···O5 2.14 Å | 0.00
2: C1-C2-C4-O5 -167°; C2-C4-O5-H20 -22°; C2-C4-C6-C7 115°; C9-C10-C11-F12 -3°; C10-C14-N15-H25 143°; hydrogen bond O5-H···O3 2.00 Å; hydrogen bond N15-H···O5 2.18 Å | 0.33
3: C1-C2-C4-O5 -172°; C2-C4-O5-H20 -20°; C2-C4-C6-C7 111°; C9-C10-C11-F12 0°; C10-C14-N15-H25 173°; hydrogen bond O5-H···O3 2.01 Å; hydrogen bond N15-H···O5 2.21 Å | 0.79
4: C1-C2-C4-O5 -32°; C2-C4-O5-H20 -78°; C2-C4-C6-C7 -104°; C9-C10-C11-F12 121°; C10-C14-N15-H25 12°; hydrogen bond N15-H···O3 2.02 Å | 3.20
5: C1-C2-C4-O5 147°; C2-C4-O5-H20 75°; C2-C4-C6-C7 111°; C9-C10-C11-F12 -119°; C10-C14-N15-H25 -23°; hydrogen bond N15-H···O3 1.94 Å | 3.52

## Sc1ccc2cc[nH]c2c1

1: H11-S1-C2-C3 39° | 0.00
2: H11-S1-C2-C3 136° | 0.37

17
Sc1ccc2cc[nH]c2c1 conformer 1, 0.00 kcal/mol
S 1.4447 2.2444 2.4928
C 0.9224 1.1061 1.2407
C 1.8497 0.2672 0.5873
C 1.4367 -0.6448 -0.3634
C 0.0707 -0.7560 -0.6587
C -0.6978 -1.5699 -1.5528
C -2.0054 -1.2120 -1.3896
N -2.0957 -0.2164 -0.4415
C -0.8386 0.0800 0.0222
C -0.4321 1.0270 0.9631
H 2.5895 2.6076 1.9057
H 2.8968 0.3436 0.8440
H 2.1612 -1.2720 -0.8642
H -0.3297 -2.3214 -2.2286
H -2.8903 -1.5854 -1.8737
H -2.9456 0.2147 -0.1336
H -1.1365 1.6874 1.4502

17
Sc1ccc2cc[nH]c2c1 conformer 2, 0.37 kcal/mol
S 3.4497 1.2747 0.0646
C 1.7724 0.7138 0.2083
C 1.1356 0.8753 1.4548
C -0.1825 0.5010 1.6364
C -0.8838 -0.0671 0.5658
C -2.2125 -0.5768 0.3978
C -2.3114 -1.0068 -0.8939
N -1.1158 -0.7942 -1.5448
C -0.2234 -0.2214 -0.6728
C 1.0965 0.1781 -0.8771
H 3.9170 0.2113 -0.5975
H 1.7022 1.2877 2.2773
H -0.6575 0.6317 2.5988
H -2.9911 -0.6208 1.1385
H -3.1420 -1.4524 -1.4121
H -0.9317 -1.0175 -2.5035
H 1.5784 0.0833 -1.8405

## COc1ncsc1[C@@H](C)CO

1: C1-O2-C3-N4 1°; S6-C7-C8-C9 -53°; C7-C8-C10-O11 59°; C8-C10-O11-H22 -51° | 0.00
2: C1-O2-C3-N4 -1°; S6-C7-C8-C9 109°; C7-C8-C10-O11 -78°; C8-C10-O11-H22 52° | 0.03
3: C1-O2-C3-N4 -1°; S6-C7-C8-C9 118°; C7-C8-C10-O11 59°; C8-C10-O11-H22 -61° | 0.06
4: C1-O2-C3-N4 5°; S6-C7-C8-C9 -28°; C7-C8-C10-O11 54°; C8-C10-O11-H22 17° | 0.20
5: C1-O2-C3-N4 5°; S6-C7-C8-C9 -29°; C7-C8-C10-O11 175°; C8-C10-O11-H22 -176° | 0.66